**Calculated conformers (gas phase, atoms numbered as in the SMILES, hydrogens last, ±0.004 eV)**

Clc1ccc(Cc2ccccc2)s1

conformer: shape | ΔE (eV)
1: C4-C5-C6-C7 -4°; C5-C6-C7-C8 86° | 0.000
2: C4-C5-C6-C7 124°; C5-C6-C7-C8 122° | 0.001
3: C4-C5-C6-C7 -124°; C5-C6-C7-C8 62° | 0.002

COC(=O)c1cnnc2cnccc12

1: C1-O2-C3-O4 0°; O2-C3-C5-C6 -6° | 0.000
2: C1-O2-C3-O4 0°; O2-C3-C5-C6 -165° | 0.052

COC(=O)NC(N)=O

1: C1-O2-C3-O4 0°; O2-C3-N5-C6 180°; C3-N5-C6-N7 -1°; N5-C6-N7-H13 179°; hydrogen bond N7-H···O4 1.96 Å | 0.000
2: C1-O2-C3-O4 0°; O2-C3-N5-C6 0°; C3-N5-C6-N7 -1°; N5-C6-N7-H13 179° | 0.187
3: C1-O2-C3-O4 -179°; O2-C3-N5-C6 -179°; C3-N5-C6-N7 -1°; N5-C6-N7-H13 1°; hydrogen bond N7-H···O4 1.92 Å | 0.318

CS(=O)(=O)c1cnnnc1C(F)F

1: C1-S2-C5-C6 -99°; N9-C10-C11-F12 0° | 0.000
2: C1-S2-C5-C6 -102°; N9-C10-C11-F12 134° | 0.034
3: C1-S2-C5-C6 130°; N9-C10-C11-F12 141° | 0.051

Nc1cc(CO)n[nH]1

1: H9-N1-C2-C3 -122°; C3-C4-C5-O6 172°; C4-C5-O6-H14 10°; hydrogen bond O6-H···N7 2.07 Å | 0.000
2: H9-N1-C2-C3 113°; C3-C4-C5-O6 39°; C4-C5-O6-H14 -175° | 0.082

C[C@H](O)c1ncccc1OC(F)(F)F

1: C1-C2-O3-H19 -101°; C1-C2-C4-N5 102°; C8-C9-O10-C11 -11°; C9-O10-C11-F12 -175°; hydrogen bond O3-H···N5 2.02 Å | 0.000
2: C1-C2-O3-H19 -100°; C1-C2-C4-N5 102°; C8-C9-O10-C11 -48°; C9-O10-C11-F12 -47°; hydrogen bond O3-H···N5 2.03 Å | 0.006
3: C1-C2-O3-H19 -57°; C1-C2-C4-N5 -104°; C8-C9-O10-C11 11°; C9-O10-C11-F12 175° | 0.137
4: C1-C2-O3-H19 65°; C1-C2-C4-N5 18°; C8-C9-O10-C11 -76°; C9-O10-C11-F12 -55° | 0.186